**Conformers, calculated (gas phase, atoms numbered as in the SMILES, hydrogens last, from a machine-learned potential, ±0.004 eV)**

**CC(=O)[C@]1(C)O[C@H]2O[C@H](C#Cc3ccncn3)O[C@@]23CC[C@H]31**

conformer: shape; energy above the lowest (eV)
- 1: C1-C2-C4-C5 89°; 0.000
- 2: C1-C2-C4-C5 88°; 0.001
- 3: C1-C2-C4-C5 90°; 0.005
- 4: C1-C2-C4-C5 90°; 0.005
- 5: C1-C2-C4-C5 90°; 0.010

**CC(=O)[C@]1(C)O[C@@H]2O[C@H](C#Cc3ccncn3)O[C@]23CC[C@@H]31**

- 1: C1-C2-C4-C5 122°; 0.000
- 2: C1-C2-C4-C5 123°; 0.003
- 3: C1-C2-C4-C5 122°; 0.010
- 4: C1-C2-C4-C5 121°; 0.013

**CC(=O)c1cccc(C(=O)NCO)c1**

conformer: shape | energy above the lowest (eV)
- 1: C1-C2-C4-C5 1°; C7-C8-C9-O10 -16°; C8-C9-N11-C12 -176°; C9-N11-C12-O13 64°; N11-C12-O13-H24 -68°; hydrogen bond O13-H···O10 2.29 Å | 0.000
- 2: C1-C2-C4-C5 179°; C7-C8-C9-O10 -160°; C8-C9-N11-C12 176°; C9-N11-C12-O13 -64°; N11-C12-O13-H24 68°; hydrogen bond O13-H···O10 2.29 Å | 0.007
- 3: C1-C2-C4-C5 179°; C7-C8-C9-O10 -20°; C8-C9-N11-C12 -175°; C9-N11-C12-O13 65°; N11-C12-O13-H24 -68° | 0.030